Computed bond dissociation enthalpies of O=S(=O)(Nc1ccccn1)c1ccccn1 (isolated molecules, 298.15 K, ±0.6 kcal/mol):

bond	radicals formed	bond dissociation enthalpy (kcal/mol)
C-H	O=S(=O)(Nc1ccccn1)c1[c]cccn1 + hydrogen atom ([H])	115.4
C-H	O=S(=O)(Nc1cc[c]cn1)c1ccccn1 + hydrogen atom ([H])	114.5
C-H	O=S(=O)(Nc1[c]cccn1)c1ccccn1 + hydrogen atom ([H])	114.3
C-H	O=S(=O)(Nc1ccccn1)c1cc[c]cn1 + hydrogen atom ([H])	113.9
C-H	O=S(=O)(Nc1ccccn1)c1c[c]ccn1 + hydrogen atom ([H])	112.6
C-H	O=S(=O)(Nc1c[c]ccn1)c1ccccn1 + hydrogen atom ([H])	112.5
C-H	O=S(=O)(Nc1ccccn1)c1ccc[c]n1 + hydrogen atom ([H])	108.6
C-H	O=S(=O)(Nc1ccc[c]n1)c1ccccn1 + hydrogen atom ([H])	108.2
C-N	[NH]S(=O)(=O)c1ccccn1 + [c]1ccccn1	105.3
N-H	O=S(=O)([N]c1ccccn1)c1ccccn1 + hydrogen atom ([H])	100.1
C-S	O=[S](=O)Nc1ccccn1 + [c]1ccccn1	79.1
N-S	O=[S](=O)c1ccccn1 + [NH]c1ccccn1	66.2